Computed positions (Å), relaxed molecules. Atoms in no particular order

Positions:
H1 -1.637 0.248 -0.064
C2 0.543 0.537 -0.245
H3 -0.355 2.664 1.309
H4 -1.065 1.263 2.128
H5 -2.096 2.371 1.218
H6 1.716 -1.154 -0.840
H7 0.519 -3.404 1.668
C8 -1.118 1.890 1.239
N9 -0.768 1.800 -1.252
O10 1.232 1.540 -2.477
C11 0.714 -0.942 -0.451
H12 -0.014 -1.311 -1.186
C13 0.689 -2.979 0.683
H14 -1.409 2.366 -1.781
O15 0.516 -1.583 0.790
C16 0.492 1.359 -1.544
C17 -0.898 1.049 0.005
H18 1.701 -3.225 0.352
H19 -0.026 -3.410 -0.025
H20 1.265 0.915 0.478

Bonds of each atom but hydrogen, with their lengths:
C2: C11 1.503, C16 1.538, C17 1.550, H20 1.089
C8: H3 1.089, H4 1.089, H5 1.090, C17 1.509
N9: H14 1.006, C16 1.367, C17 1.470
O10: C16 1.205
C11: C2 1.503, H6 1.096, H12 1.098, O15 1.411
C13: H7 1.086, O15 1.411, H18 1.093, H19 1.095
O15: C11 1.411, C13 1.411
C16: C2 1.538, N9 1.367, O10 1.205
C17: H1 1.092, C2 1.550, C8 1.509, N9 1.470

Double bond: O10=C16

SMILES: COC[C@H]1C(=O)N[C@@H]1C

Atoms in the order of the SMILES: C13, O15, C11, C2, C16, O10, N9, C17, C8

---

Positions:
C1 1.040 0.586 -0.307
H2 2.217 -1.036 0.481
F3 3.452 1.575 2.980
C4 -0.732 -1.106 0.291
C5 3.250 2.012 1.726
F6 2.077 2.644 1.710
H7 1.482 -0.004 1.722
N8 -4.115 -1.637 -1.050
C9 -2.402 -0.046 -1.655
H10 -3.057 0.367 -2.411
H11 -4.266 -2.574 -0.720
C12 -2.840 -1.131 -0.883
O13 4.251 0.497 0.193
C14 -1.149 0.495 -1.453
O15 1.416 1.527 -0.977
H16 -2.318 -2.486 0.702
C17 -1.989 -1.653 0.096
C18 3.251 0.786 0.788
C19 -0.292 -0.026 -0.476
C20 1.973 -0.008 0.747
H21 -0.806 1.330 -2.047
F22 4.203 2.871 1.425
H23 -4.551 -1.453 -1.936
H24 -0.095 -1.534 1.052

Bonds of each atom but hydrogen, with their lengths:
C1: O15 1.215, C19 1.476, C20 1.528
F3: C5 1.343
C4: C17 1.385, C19 1.396, H24 1.081
C5: F3 1.343, F6 1.333, C18 1.544, F22 1.318
F6: C5 1.333
N8: H11 1.005, C12 1.382, H23 1.004
C9: H10 1.082, C12 1.402, C14 1.380
C12: N8 1.382, C9 1.402, C17 1.398
O13: C18 1.199
C14: C9 1.380, C19 1.400, H21 1.081
O15: C1 1.215
C17: C4 1.385, C12 1.398, H16 1.081
C18: C5 1.544, O13 1.199, C20 1.505
C19: C1 1.476, C4 1.396, C14 1.400
C20: C1 1.528, H2 1.090, H7 1.092, C18 1.505
F22: C5 1.318

Double bonds: C1=O15, O13=C18
Aromatic bonds: C4:C17, C4:C19, C9:C12, C9:C14, C12:C17, C14:C19

SMILES: Nc1ccc(C(=O)CC(=O)C(F)(F)F)cc1

Atoms in the order of the SMILES: N8, C12, C9, C14, C19, C1, O15, C20, C18, O13, C5, F22, F3, F6, C4, C17

---

Positions:
H1 -2.291 -1.602 3.276
O2 -0.930 0.057 1.950
H3 1.318 0.824 0.922
H4 -0.274 -0.947 -1.876
C5 1.230 1.080 -0.126
C6 2.416 1.072 -0.975
C7 -2.009 -1.999 2.288
H8 -1.110 -2.443 -0.187
H9 0.241 2.309 -1.947
O10 -0.219 1.464 -2.011
C11 -1.234 -1.004 1.431
H12 2.300 0.906 -2.038
O13 -2.270 -3.119 1.928
C14 -0.456 -0.567 -0.878
H15 3.376 0.824 -0.544
C16 -0.153 0.889 -0.722
H17 -0.873 1.358 -0.047
O18 1.852 2.309 -0.501
C19 -0.913 -1.410 0.061

Bonds of each atom but hydrogen, with their lengths:
O2: C11 1.220
C5: H3 1.082, C6 1.459, C16 1.518, O18 1.428
C6: C5 1.459, H12 1.082, H15 1.081, O18 1.440
C7: H1 1.101, C11 1.525, O13 1.205
O10: H9 0.964, C16 1.413
C11: O2 1.220, C7 1.525, C19 1.465
O13: C7 1.205
C14: H4 1.083, C16 1.495, C19 1.342
C16: C5 1.518, O10 1.413, C14 1.495, H17 1.093
O18: C5 1.428, C6 1.440
C19: H8 1.080, C11 1.465, C14 1.342

Double bonds: O2=C11, C7=O13, C14=C19

C16 [C@H]: H17, O10, C5 anticlockwise seen from C14
C19=C14 Z: C11 and C16 on the same side

SMILES: O=CC(=O)/C=C\[C@H](O)[C@H]1CO1

Atoms in the order of the SMILES: O13, C7, C11, O2, C19, C14, C16, O10, C5, C6, O18